Enthalpies of homolysis, calculated (gas phase, 298.15 K, machine-learned potential, ±0.02 eV)

**CC(=O)NCNS(=O)(=O)CC(C)C**

{"bond": "N-H", "radicals_formed": "CC(=O)[N]CNS(=O)(=O)CC(C)C + hydrogen atom ([H])", "enthalpy_of_homolysis_ev": 4.769}
{"bond": "N-H", "radicals_formed": "CC(=O)NC[N]S(=O)(=O)CC(C)C + hydrogen atom ([H])", "enthalpy_of_homolysis_ev": 4.580}
{"bond": "C-H", "radicals_formed": "[CH2]C(C)CS(=O)(=O)NCNC(C)=O + hydrogen atom ([H])", "enthalpy_of_homolysis_ev": 4.425}
{"bond": "C-N", "radicals_formed": "acetyl radical (C[C]=O) + CC(C)CS(=O)(=O)NC[NH]", "enthalpy_of_homolysis_ev": 4.364}
{"bond": "C-H", "radicals_formed": "CC(=O)NCNS(=O)(=O)[CH]C(C)C + hydrogen atom ([H])", "enthalpy_of_homolysis_ev": 4.313}
{"bond": "C-H", "radicals_formed": "[CH2]C(=O)NCNS(=O)(=O)CC(C)C + hydrogen atom ([H])", "enthalpy_of_homolysis_ev": 4.267}
{"bond": "C-N", "radicals_formed": "CC([NH])=O + [CH2]NS(=O)(=O)CC(C)C", "enthalpy_of_homolysis_ev": 4.157}
{"bond": "C-H", "radicals_formed": "C[C](C)CS(=O)(=O)NCNC(C)=O + hydrogen atom ([H])", "enthalpy_of_homolysis_ev": 4.111}
{"bond": "C-H", "radicals_formed": "CC(=O)N[CH]NS(=O)(=O)CC(C)C + hydrogen atom ([H])", "enthalpy_of_homolysis_ev": 4.100}
{"bond": "C-C", "radicals_formed": "[CH2]S(=O)(=O)NCNC(C)=O + isopropyl radical (C[CH]C)", "enthalpy_of_homolysis_ev": 3.930}
{"bond": "C-C", "radicals_formed": "methyl radical ([CH3]) + CC(C)CS(=O)(=O)NCN[C]=O", "enthalpy_of_homolysis_ev": 3.917}
{"bond": "C-C", "radicals_formed": "C[CH]CS(=O)(=O)NCNC(C)=O + methyl radical ([CH3])", "enthalpy_of_homolysis_ev": 3.780}
{"bond": "C-N", "radicals_formed": "[CH2]NC(C)=O + CC(C)CS([NH])(=O)=O", "enthalpy_of_homolysis_ev": 3.770}
{"bond": "N-S", "radicals_formed": "CC(=O)NC[NH] + CC(C)C[S](=O)=O", "enthalpy_of_homolysis_ev": 3.328}
{"bond": "C-S", "radicals_formed": "CC(=O)NCN[S](=O)=O + [CH2]C(C)C", "enthalpy_of_homolysis_ev": 3.273}

**CC(=O)NCNS(=O)(=O)CC(F)(F)F**

{"bond": "C-F", "radicals_formed": "CC(=O)NCNS(=O)(=O)C[C](F)F + fluorine atom ([F])", "enthalpy_of_homolysis_ev": 5.440}
{"bond": "N-H", "radicals_formed": "CC(=O)[N]CNS(=O)(=O)CC(F)(F)F + hydrogen atom ([H])", "enthalpy_of_homolysis_ev": 4.784}
{"bond": "N-H", "radicals_formed": "CC(=O)NC[N]S(=O)(=O)CC(F)(F)F + hydrogen atom ([H])", "enthalpy_of_homolysis_ev": 4.600}
{"bond": "C-H", "radicals_formed": "CC(=O)NCNS(=O)(=O)[CH]C(F)(F)F + hydrogen atom ([H])", "enthalpy_of_homolysis_ev": 4.470}
{"bond": "C-N", "radicals_formed": "acetyl radical (C[C]=O) + [NH]CNS(=O)(=O)CC(F)(F)F", "enthalpy_of_homolysis_ev": 4.342}
{"bond": "C-H", "radicals_formed": "[CH2]C(=O)NCNS(=O)(=O)CC(F)(F)F + hydrogen atom ([H])", "enthalpy_of_homolysis_ev": 4.270}
{"bond": "C-H", "radicals_formed": "CC(=O)N[CH]NS(=O)(=O)CC(F)(F)F + hydrogen atom ([H])", "enthalpy_of_homolysis_ev": 4.209}
{"bond": "C-C", "radicals_formed": "[CH2]S(=O)(=O)NCNC(C)=O + F[C](F)F", "enthalpy_of_homolysis_ev": 4.158}
{"bond": "C-N", "radicals_formed": "CC([NH])=O + [CH2]NS(=O)(=O)CC(F)(F)F", "enthalpy_of_homolysis_ev": 4.110}
{"bond": "C-C", "radicals_formed": "methyl radical ([CH3]) + O=[C]NCNS(=O)(=O)CC(F)(F)F", "enthalpy_of_homolysis_ev": 3.936}
{"bond": "C-N", "radicals_formed": "[CH2]NC(C)=O + [NH]S(=O)(=O)CC(F)(F)F", "enthalpy_of_homolysis_ev": 3.821}
{"bond": "N-S", "radicals_formed": "CC(=O)NC[NH] + O=[S](=O)CC(F)(F)F", "enthalpy_of_homolysis_ev": 3.409}
{"bond": "C-S", "radicals_formed": "CC(=O)NCN[S](=O)=O + [CH2]C(F)(F)F", "enthalpy_of_homolysis_ev": 3.055}

**CC(=O)NCNS(=O)(=O)CC=O**

{"bond": "N-H", "radicals_formed": "CC(=O)[N]CNS(=O)(=O)CC=O + hydrogen atom ([H])", "enthalpy_of_homolysis_ev": 4.768}
{"bond": "N-H", "radicals_formed": "CC(=O)NC[N]S(=O)(=O)CC=O + hydrogen atom ([H])", "enthalpy_of_homolysis_ev": 4.594}
{"bond": "C-H", "radicals_formed": "[CH2]C(=O)NCNS(=O)(=O)CC=O + hydrogen atom ([H])", "enthalpy_of_homolysis_ev": 4.266}
{"bond": "C-N", "radicals_formed": "acetyl radical (C[C]=O) + [NH]CNS(=O)(=O)CC=O", "enthalpy_of_homolysis_ev": 4.220}
{"bond": "C-H", "radicals_formed": "CC(=O)NCNS(=O)(=O)[CH]C=O + hydrogen atom ([H])", "enthalpy_of_homolysis_ev": 4.154}
{"bond": "C-N", "radicals_formed": "CC([NH])=O + [CH2]NS(=O)(=O)CC=O", "enthalpy_of_homolysis_ev": 4.137}
{"bond": "C-H", "radicals_formed": "CC(=O)N[CH]NS(=O)(=O)CC=O + hydrogen atom ([H])", "enthalpy_of_homolysis_ev": 4.082}
{"bond": "C-C", "radicals_formed": "methyl radical ([CH3]) + O=[C]NCNS(=O)(=O)CC=O", "enthalpy_of_homolysis_ev": 3.934}
{"bond": "C-H", "radicals_formed": "CC(=O)NCNS(=O)(=O)C[C]=O + hydrogen atom ([H])", "enthalpy_of_homolysis_ev": 3.882}
{"bond": "C-N", "radicals_formed": "[CH2]NC(C)=O + [NH]S(=O)(=O)CC=O", "enthalpy_of_homolysis_ev": 3.814}
{"bond": "C-C", "radicals_formed": "[CH2]S(=O)(=O)NCNC(C)=O + formyl radical ([CH]=O)", "enthalpy_of_homolysis_ev": 3.591}
{"bond": "N-S", "radicals_formed": "CC(=O)NC[NH] + O=CC[S](=O)=O", "enthalpy_of_homolysis_ev": 3.423}
{"bond": "C-S", "radicals_formed": "CC(=O)NCN[S](=O)=O + [CH2]C=O", "enthalpy_of_homolysis_ev": 2.820}